A molecule relaxed and distorted, calculated positions (Å). Atoms in the order of the SMILES, hydrogens last

## C=CCC[C@H](CO)OC(F)(F)F

2.545 eV higher:
atom x y z
C1 -1.769 1.997 -0.446
C2 -2.114 0.985 0.092
C3 -1.234 0.659 1.260
C4 -0.520 -0.681 1.085
C5 0.541 -0.661 0.009
C6 1.048 -2.053 -0.340
O7 0.023 -2.836 -0.923
O8 1.666 0.096 0.531
C9 2.233 0.962 -0.308
F10 1.412 1.963 -0.653
F11 3.293 1.487 0.281
F12 2.631 0.394 -1.457
H13 -1.182 2.771 -0.523
H14 -2.639 2.232 -1.523
H15 -2.913 0.281 -0.114
H16 -1.844 0.608 2.164
H17 -0.504 1.455 1.410
H18 -0.040 -0.981 2.019
H19 -1.239 -1.459 0.823
H20 0.165 -0.162 -0.887
H21 1.919 -1.979 -0.990
H22 1.348 -2.562 0.576
H23 -0.081 -2.568 -1.837

Relaxed:
atom x y z
C1 -1.970 2.050 -0.695
C2 -2.114 0.985 0.092
C3 -1.234 0.659 1.260
C4 -0.520 -0.681 1.085
C5 0.541 -0.661 0.009
C6 1.048 -2.053 -0.340
O7 0.023 -2.836 -0.923
O8 1.666 0.096 0.531
C9 2.233 0.962 -0.308
F10 1.412 1.963 -0.653
F11 3.293 1.487 0.281
F12 2.631 0.394 -1.457
H13 -1.182 2.771 -0.523
H14 -2.639 2.232 -1.523
H15 -2.913 0.281 -0.114
H16 -1.844 0.608 2.164
H17 -0.504 1.455 1.410
H18 -0.040 -0.981 2.019
H19 -1.239 -1.459 0.823
H20 0.165 -0.162 -0.887
H21 1.919 -1.979 -0.990
H22 1.348 -2.562 0.576
H23 -0.081 -2.568 -1.837